**Calculated binding of pairs of molecules (gas phase, best geometry found, against the relaxed molecules far apart, ±0.4 kJ/mol)**

pair	interaction energy (kJ/mol)	closest contact
C=C/C=C/CCl with C=O	-16	H···O 2.58 Å
CCSC(C)=O with CN	-21	O···H 2.23 Å

17
C=C/C=C/CCl and C=O, interaction energy -16 kJ/mol
C -0.682 -0.333 -3.629
C -0.811 -0.207 -2.303
C 0.316 -0.210 -1.387
C 0.191 -0.093 -0.059
C 1.352 -0.127 0.863
Cl 1.580 1.476 1.666
H -1.540 -0.326 -4.282
H 0.293 -0.447 -4.085
H -1.796 -0.096 -1.865
H 1.304 -0.318 -1.823
H -0.787 0.016 0.396
H 2.281 -0.338 0.343
H 1.204 -0.835 1.674
C -0.724 0.471 3.628
O -0.954 -0.573 3.069
H 0.011 0.539 4.443
H -1.238 1.401 3.349

21
CCSC(C)=O and CN, interaction energy -21 kJ/mol
C 0.379 -1.160 2.434
C -0.086 0.137 1.796
S 1.257 1.045 0.996
C 1.461 0.099 -0.478
C 2.605 0.567 -1.338
O 0.761 -0.845 -0.772
H 1.150 -0.977 3.181
H 0.776 -1.835 1.680
H -0.463 -1.653 2.921
H -0.473 0.830 2.541
H -0.865 -0.037 1.056
H 2.946 1.561 -1.058
H 2.291 0.555 -2.379
H 3.429 -0.136 -1.220
C -2.127 0.822 -1.454
N -2.295 -0.496 -0.845
H -1.327 1.353 -0.940
H -1.886 0.804 -2.521
H -3.039 1.400 -1.321
H -1.450 -1.037 -0.976
H -3.044 -0.997 -1.301